**Calculated vibrations (isolated molecules, harmonic)**

**COC(=O)O[C@@H](c1nnc(S)s1)[N+](=O)[O-], C5H5N3O5S2**

Frequencies (harmonic, cm-1): 28, 34, 45, 65, 79, 100, 137, 156, 164, 186, 218, 235, 293, 316, 348, 377, 413, 463, 553, 596, 614, 645, 646, 734, 741, 780, 805, 838, 914, 925, 971, 1061, 1085, 1127, 1185, 1191, 1232, 1257, 1300, 1307, 1368, 1390, 1413, 1486, 1500, 1509, 1527, 1646, 1831, 2702, 3075, 3157, 3164, 3195
Zero-point energy: 317.8 kJ/mol
Entropy at 298.15 K (vibrations below 60 cm^-1 counted as 60): 524.7 J/(mol K)
Rotational constants (GHz): 1.057, 0.247, 0.228

**COC(=O)O[C@@H]1C[C@@H](F)[C@@H](O)[C@@H](P(C)C)[C@@H]1OC, C11H20FO5P**

Frequencies (harmonic, cm-1): 32, 49, 71, 75, 83, 109, 120, 137, 140, 159, 174, 185, 195, 199, 224, 240, 246, 262, 272, 279, 297, 312, 337, 355, 359, 398, 407, 498, 513, 617, 635, 653, 692, 698, 724, 746, 798, 808, 830, 857, 879, 917, 931, 945, 955, 969, 977, 1023, 1043, 1066, 1071, 1107, 1144, 1151, 1162, 1175, 1188, 1190, 1200, 1226, 1232, 1237, 1258, 1301, 1311, 1315, 1324, 1325, 1347, 1366, 1368, 1387, 1401, 1413, 1427, 1435, 1467, 1474, 1478, 1483, 1486, 1487, 1489, 1499, 1501, 1511, 1517, 1802, 3010, 3016, 3021, 3024, 3033, 3040, 3068, 3068, 3088, 3090, 3106, 3107, 3113, 3124, 3132, 3141, 3147, 3152, 3183, 3820
Zero-point energy: 826.8 kJ/mol
Entropy at 298.15 K (vibrations below 60 cm^-1 counted as 60): 610.2 J/(mol K)
Rotational constants (GHz): 0.481, 0.287, 0.223

**COC(=O)O[C@@H]1C[C@@H](F)[C@@H](O)[C@H](P(C)C)[C@@H]1OC, C11H20FO5P**

Frequencies (harmonic, cm-1): 40, 45, 58, 67, 80, 85, 112, 132, 143, 166, 173, 181, 199, 207, 215, 231, 236, 255, 267, 275, 288, 309, 330, 344, 380, 400, 404, 446, 546, 616, 646, 666, 698, 717, 727, 734, 803, 811, 827, 836, 883, 908, 921, 928, 953, 972, 977, 1032, 1042, 1056, 1084, 1106, 1121, 1157, 1158, 1177, 1184, 1191, 1199, 1214, 1232, 1239, 1271, 1298, 1309, 1321, 1324, 1329, 1340, 1362, 1367, 1388, 1394, 1414, 1425, 1440, 1466, 1478, 1480, 1482, 1486, 1487, 1492, 1499, 1501, 1511, 1523, 1799, 3016, 3027, 3033, 3034, 3048, 3066, 3069, 3084, 3090, 3092, 3094, 3117, 3120, 3123, 3135, 3136, 3136, 3153, 3185, 3805
Zero-point energy: 826.5 kJ/mol
Entropy at 298.15 K (vibrations below 60 cm^-1 counted as 60): 616.9 J/(mol K)
Rotational constants (GHz): 0.607, 0.238, 0.205